Isomers, calculated (gas phase, 298.15 K)

C12H13ClO2 (±0.7 kcal/mol):

isomer	enthalpy above the lowest of these (kcal/mol)
C=C[C@H](OC(=O)CC)c1ccc(Cl)cc1	16.0
O=C1OC[C@H](Cc2ccccc2)[C@H]1CCl	1.1
C=C[C@H](O/C=C/CO)c1ccc(Cl)cc1	51.6
C=C(C)CC(=O)[C@H](O)c1ccc(Cl)cc1	23.1
C=CCC(=O)C[C@H](O)c1ccc(Cl)cc1	25.6
C=CCCOC(=O)Cc1ccc(Cl)cc1	17.1
Cc1ccc([C@H]2C(=O)OC[C@@H]2CCl)cc1	0.0
Cc1ccc(C(=O)/C=C/[C@H](O)CCl)cc1	21.5

C10H12O (±0.5 kcal/mol):

isomer	enthalpy above the lowest of these (kcal/mol)
Cc1cccc(C[C@H]2CO2)c1	12.4
C=CCCc1cccc(O)c1	0.0
C=CO[C@H](C=C)/C=C\C#CC	72.5

C17H16N2O4S (±0.3 kcal/mol):

isomer	enthalpy above the lowest of these (kcal/mol)
COC(=O)c1cccc2nc(C(=O)O[C@@H]3[C@H]4CCSC[C@H]43)ncc12	0.0
COC(=O)c1cccc2nc(C(=O)O[C@H]3[C@H]4CCSC[C@H]43)ncc12	0.0
COC(=O)c1cccc2nc(C(=O)O[C@H]3[C@H]4CCSC[C@@H]43)ncc12	21.9

C6H11NO (±0.18 kcal/mol):

isomer	enthalpy above the lowest of these (kcal/mol)
N[C@H]1CC[C@@H](C=O)C1	0.0
N[C@H]1CC[C@H](C=O)C1	0.7

C8H13P (±0.19 kcal/mol):

isomer	enthalpy above the lowest of these (kcal/mol)
CC#C/C(C)=C\P(C)C	0.0
CC#C/C(C)=C/P(C)C	0.7

C7H8OS2 (±0.5 kcal/mol):

isomer	enthalpy above the lowest of these (kcal/mol)
CS[C@H]1O[C@@H]1c1cccs1	28.1
CSCC(=O)c1cccs1	0.0
C[S@](=O)c1cccc(S)c1	12.0
SCOc1ccccc1S	5.1

C14H21N3O2 (±0.3 kcal/mol):

isomer	enthalpy above the lowest of these (kcal/mol)
C#C[C@]1(C(=O)O)CN[C@H](C#N)C[C@H](N)[C@H]1CC(C)C	2.3
C#C[C@]1(C(=O)O)CN[C@H](C#N)C[C@H](N)[C@@H]1CC(C)C	0.0
C#C[C@]1(C(=O)O)CN[C@H](C#N)C[C@@H](N)[C@H]1CC(C)C	2.2
C#C[C@]1(C(=O)O)CN[C@H](C#N)C[C@@H](N)[C@@H]1CC(C)C	1.0

C9H10N4S (±0.2 kcal/mol):

isomer	enthalpy above the lowest of these (kcal/mol)
CNc1cn(/C=N/c2cccs2)cn1	0.0
CNc1cn(/C=N\c2cccs2)cn1	5.7